## Conformers of C/C(=C\C1CCC1)c1ccc(Cl)cc1 (computed, isolated molecules, atoms numbered as in the SMILES, hydrogens last, machine-learned potential, ±0.4 kJ/mol)

| conformer | shape | energy above the lowest (kJ/mol) |
| --- | --- | --- |
| 1 | C2-C3-C4-C5 131°; C1-C2-C8-C9 -149° | 0.0 |
| 2 | C2-C3-C4-C5 131°; C1-C2-C8-C9 149° | 4.9 |
| 3 | C2-C3-C4-C5 77°; C1-C2-C8-C9 -29° | 6.4 |
| 4 | C2-C3-C4-C5 -58°; C1-C2-C8-C9 -34° | 13.3 |